**Acidities (computed, isolated molecules, 298.15 K, from a machine-learned potential, ±0.02 eV)**

C=CCOC(=O)C(N)O:

ion formed: atom; deprotonation enthalpy (eV)
C=CCOC(=O)C(N)[O-]: O; 15.706
C=CCOC(=O)[C-](N)O: C; 16.132
C=CCOC(=O)C([NH-])O: N; 16.251

CC(N)C(=O)OCBr:

C[C-](N)C(=O)OCBr: C; 15.532
CC([NH-])C(=O)OCBr: N; 16.430

CC(N)C(=O)OCC#N:

C[C-](N)C(=O)OCC#N: C; 15.584
CC(N)C(=O)O[CH-]C#N: C; 15.710
CC([NH-])C(=O)OCC#N: N; 16.354

CC(N)C(=O)OCCO:

C[C-](N)C(=O)OCCO: C; 15.627
CC(N)C(=O)OCC[O-]: O; 15.946
CC([NH-])C(=O)OCCO: N; 16.478

CC(N)C(=O)OCO:

C[C-](N)C(=O)OCO: C; 15.732
CC([NH-])C(=O)OCO: N; 16.638

CC(N)C(=O)OCS:

CC(N)C(=O)OC[S-]: S; 14.916
C[C-](N)C(=O)OCS: C; 15.805
CC([NH-])C(=O)OCS: N; 16.577

CCC(N)C(=O)OC:

CC[C-](N)C(=O)OC: C; 16.147
CCC([NH-])C(=O)OC: N; 16.756

CCC(N)C(=O)OCF:

CC[C-](N)C(=O)OCF: C; 15.708
CCC([NH-])C(=O)OCF: N; 16.521

CCC(N)C(=O)OCS:

CCC(N)C(=O)OC[S-]: S; 14.911
CC[C-](N)C(=O)OCS: C; 15.948
CCC([NH-])C(=O)OCS: N; 16.558

CCCOC(=O)C(N)O:

CCCOC(=O)C(N)[O-]: O; 15.765
CCCOC(=O)[C-](N)O: C; 16.223
CCCOC(=O)C([NH-])O: N; 16.291

CCCOC(=O)C(N)S:

CCCOC(=O)C(N)[S-]: S; 14.784
CCCOC(=O)[C-](N)S: C; 15.738

CCOC(=O)C(N)Br:

CCOC(=O)[C-](N)Br: C; 15.956